Binding of pairs of molecules, calculated (gas phase, best geometry found, against the relaxed molecules far apart, ±0.4 kJ/mol):

pair                                             energy gained on contact (kJ/mol)
ethane, CC with aniline, Nc1ccccc1               10
C[C@@H](O)N=O with uracil, O=c1cc[nH]c(=O)[nH]1  38
C[S@@](=O)CBr with pyridine, c1ccncc1            32
C#C/C(C)=N/C with acetaldehyde, CC=O             25
C[C@@H]1CNC1=O with formaldehyde, C=O            33
CCCC#N with chloroform, ClC(Cl)Cl                24
NC[C@@H](O)Cl with water, O                      36
O=C(S)C(=O)S with methane, C                     4
hydrogen bromide, Br with acetone, CC(C)=O       26
acrylonitrile, C=CC#N with formaldehyde, C=O     21
FC(F)CO[SiH3] with dimethyl sulfide, CSC         16
C#CC/C=C/Cl with acetaldehyde, CC=O              20